Effects of one substituent, computed (gas phase, 298.15 K, ±0.6 kcal/mol):

**Bond dissociation enthalpy**

substituent: molecule; product; bond dissociation enthalpy (kcal/mol)
isopropyl: CC(C)CNC(=O)c1cccc(N)c1; CC(C)CNC(=O)c1[c]ccc(N)c1 + [H]; 111.7
hydroxymethyl: Nc1cccc(C(=O)NCCO)c1; Nc1cc[c]c(C(=O)NCCO)c1 + [H]; 111.7
methoxy: COCNC(=O)c1cccc(N)c1; COCNC(=O)c1[c]ccc(N)c1 + [H]; 111.7
methyl: CCNC(=O)c1cccc(N)c1; CCNC(=O)c1[c]ccc(N)c1 + [H]; 111.8
carbamoyl: NC(=O)CNC(=O)c1cccc(N)c1; NC(=O)CNC(=O)c1[c]ccc(N)c1 + [H]; 112.0
acetoxy: CC(=O)OCNC(=O)c1cccc(N)c1; CC(=O)OCNC(=O)c1[c]ccc(N)c1 + [H]; 112.1
carboxy: Nc1cccc(C(=O)NCC(=O)O)c1; Nc1cc[c]c(C(=O)NCC(=O)O)c1 + [H]; 112.1
methoxycarbonyl: COC(=O)CNC(=O)c1cccc(N)c1; COC(=O)CNC(=O)c1[c]ccc(N)c1 + [H]; 112.3

methoxy: COCNC(=O)OCSC; COC[NH] + CSCO[C]=O; 100.7
chloro: CSCOC(=O)NCCl; CSCO[C]=O + [NH]CCl; 100.8
carboxy: CSCOC(=O)NCC(=O)O; CSCO[C]=O + [NH]CC(=O)O; 101.2
cyano: CSCOC(=O)NCC#N; CSCO[C]=O + N#CC[NH]; 101.4
phenyl: CSCOC(=O)NCc1ccccc1; CSCO[C]=O + [NH]Cc1ccccc1; 102.3
benzyl: CSCOC(=O)NCCc1ccccc1; CSCO[C]=O + [NH]CCc1ccccc1; 102.3
trifluoromethyl: CSCOC(=O)NCC(F)(F)F; CSCO[C]=O + [NH]CC(F)(F)F; 102.4
methylthio: CSCNC(=O)OCSC; CSC[NH] + CSCO[C]=O; 102.6

**Proton affinity**

substituent: molecule; product; proton affinity (kcal/mol)
methoxy: COC(O)C(=O)OCO; COC([OH2+])C(=O)OCO; 188.3
vinyl: C=CC(O)C(=O)OCO; C=CC([OH2+])C(=O)OCO; 191.4
isopropyl: CC(C)C(O)C(=O)OCO; CC(C)C([OH2+])C(=O)OCO; 192.6
cyclopropyl: O=C(OCO)C(O)C1CC1; O=C(OCO)C([OH2+])C1CC1; 194.5
acetyl: CC(=O)C(O)C(=O)OCO; CC(=O)C([OH2+])C(=O)OCO; 194.7
tert-butyl: CC(C)(C)C(O)C(=O)OCO; CC(C)(C)C([OH2+])C(=O)OCO; 195.5
phenyl: O=C(OCO)C(O)c1ccccc1; O=C(OCO)C([OH2+])c1ccccc1; 195.7
benzyl: O=C(OCO)C(O)Cc1ccccc1; O=C(OCO)C([OH2+])Cc1ccccc1; 197.1